**Electron affinities of radicals (computed, isolated molecules, 298.15 K, ±0.5 kcal/mol)**

| radical | anion | electron affinity (kcal/mol) |
| --- | --- | --- |
| CC[NH] | CC[NH-] | 14.9 |
| [CH2]C(=O)NC(CC)NC(=O)c1ccccc1 | [CH2-]C(=O)NC(CC)NC(=O)c1ccccc1 | 49.0 |
| CC([CH]S(C)(=O)=O)CCl | CC([CH-]S(C)(=O)=O)CCl | 55.0 |
| [O]CCCOC=CCl | [O-]CCCOC=CCl | 55.6 |
| [CH2]S(=O)(=O)CC(C)CCl | [CH2-]S(=O)(=O)CC(C)CCl | 56.8 |
| CCC([N]C(C)=O)NC(=O)c1ccccc1 | CCC([N-]C(C)=O)NC(=O)c1ccccc1 | 76.9 |
| CCC([N]C(=O)c1ccccc1)NC(C)=O | CCC([N-]C(=O)c1ccccc1)NC(C)=O | 80.5 |